Calculated conformers (gas phase, atoms numbered as in the SMILES, hydrogens last, ±0.004 eV):

**CC(C)(C)[C@H](COC(N)=O)c1c(C(F)(F)F)csc1Cl**

conformer	shape	energy above the lowest (eV)
1	C1-C2-C5-C6 161°; C2-C5-C6-O7 166°; C5-C6-O7-C8 -83°; C6-O7-C8-N9 180°; O7-C8-N9-H33 -19°	0.000
2	C1-C2-C5-C6 -177°; C2-C5-C6-O7 175°; C5-C6-O7-C8 178°; C6-O7-C8-N9 177°; O7-C8-N9-H33 15°	0.053
3	C1-C2-C5-C6 28°; C2-C5-C6-O7 59°; C5-C6-O7-C8 82°; C6-O7-C8-N9 179°; O7-C8-N9-H33 13°	0.078
4	C1-C2-C5-C6 26°; C2-C5-C6-O7 64°; C5-C6-O7-C8 -177°; C6-O7-C8-N9 177°; O7-C8-N9-H33 18°	0.082

**C=Cc1cccc(O)c1C(F)(F)F**

conformer	shape	energy above the lowest (eV)
1	C1-C2-C3-C4 -35°; C6-C7-O8-H20 178°; C7-C9-C10-F11 -112°	0.000
2	C1-C2-C3-C4 -44°; C6-C7-O8-H20 0°; C7-C9-C10-F11 175°	0.125

**N#CN1CCO[C@H](C(F)(F)F)C1**

conformer	shape	energy above the lowest (eV)
1	O6-C7-C8-F9 180°	0.000
2	O6-C7-C8-F9 170°	0.093
3	O6-C7-C8-F9 -60°	0.213
4	O6-C7-C8-F9 53°	0.291

**COc1onnc1O**

conformer	shape	energy above the lowest (eV)
1	C1-O2-C3-O4 179°; N6-C7-O8-H12 -1°	0.000
2	C1-O2-C3-O4 -1°; N6-C7-O8-H12 0°	0.002
3	C1-O2-C3-O4 0°; N6-C7-O8-H12 -179°	0.053

**C[C@H]1COCC[C@H]1Cl**

conformer	shape	energy above the lowest (eV)
1	C1 on C2 axial; Cl8 on C7 equatorial	0.000
2	differs in other angles	0.259
3	differs in other angles	0.270
4	differs in other angles	0.310

**C[C@H]1COCC[C@@H]1Cl**

conformer	shape	energy above the lowest (eV)
1	C1 on C2 equatorial; Cl8 on C7 equatorial	0.000
2	C1 on C2 axial; Cl8 on C7 axial	0.057
3	differs in other angles	0.263
4	differs in other angles	0.324